Molecules in contact, calculated (gas phase, best geometry found, against the relaxed molecules far apart, ±0.4 kJ/mol)

pair                        binding energy (kJ/mol)  closest contact
Nc1ccn[nH]1 with water (O)  36.4                     N···H 2.01 Å